## Calculated enthalpies of homolysis (isolated molecules, 298.15 K, some bonds left out, ±0.5 kcal/mol)

### NC(=O)COC(=O)C(O)C=O

bond  radicals formed                                 enthalpy of homolysis (kcal/mol)
C-C   NC(=O)COC(=O)[CH]O + [CH]=O (formyl radical)    68.1
C-C   NC(=O)CO[C]=O + O=C[CH]O                        72.6
C-H   NC(=O)COC(=O)[C](O)C=O + [H] (hydrogen atom)    77.7
C-O   NC(=O)COC(=O)[CH]C=O + [OH] (hydroxyl radical)  88.3
C-C   N[C]=O + [CH2]OC(=O)C(O)C=O                     88.5
C-O   [CH2]C(N)=O + [O]C(=O)C(O)C=O                   88.8
C-H   NC(=O)COC(=O)C(O)[C]=O + [H] (hydrogen atom)    91.7
C-H   NC(=O)[CH]OC(=O)C(O)C=O + [H] (hydrogen atom)   95.4
C-O   NC(=O)C[O] + O=[C]C(O)C=O                       99.5
C-N   [NH2] (amino radical) + O=[C]COC(=O)C(O)C=O     102.4
O-H   NC(=O)COC(=O)C([O])C=O + [H] (hydrogen atom)    110.6
N-H   [NH]C(=O)COC(=O)C(O)C=O + [H] (hydrogen atom)   115.3

### NC(=O)COC(=O)C(O)F

bond  radicals formed                               enthalpy of homolysis (kcal/mol)
C-C   N[C]=O + [CH2]OC(=O)C(O)F                     86.7
C-C   NC(=O)CO[C]=O + O[CH]F                        91.1
C-H   NC(=O)COC(=O)[C](O)F + [H] (hydrogen atom)    91.3
C-H   NC(=O)[CH]OC(=O)C(O)F + [H] (hydrogen atom)   94.9
C-O   NC(=O)COC(=O)[CH]F + [OH] (hydroxyl radical)  97.6
C-O   NC(=O)C[O] + O=[C]C(O)F                       100.1
C-N   [NH2] (amino radical) + O=[C]COC(=O)C(O)F     101.1
C-F   NC(=O)COC(=O)[CH]O + [F] (fluorine atom)      102.6
O-H   NC(=O)COC(=O)C([O])F + [H] (hydrogen atom)    109.5
N-H   [NH]C(=O)COC(=O)C(O)F + [H] (hydrogen atom)   114.1

### NC(=O)COC(=O)C(O)[N+](=O)[O-]

bond  radicals formed                                          enthalpy of homolysis (kcal/mol)
C-N   NC(=O)COC(=O)[CH]O + O=[N+][O-]                          44.3
C-C   NC(=O)CO[C]=O + O=[N+]([O-])[CH]O                        77.7
C-C   N[C]=O + [CH2]OC(=O)C(O)[N+](=O)[O-]                     87.8
C-H   NC(=O)COC(=O)[C](O)[N+](=O)[O-] + [H] (hydrogen atom)    90.3
C-O   [CH2]C(N)=O + [O]C(=O)C(O)[N+](=O)[O-]                   90.7
C-H   NC(=O)[CH]OC(=O)C(O)[N+](=O)[O-] + [H] (hydrogen atom)   95.7
C-O   NC(=O)COC(=O)[CH][N+](=O)[O-] + [OH] (hydroxyl radical)  96.4
C-O   NC(=O)C[O] + O=[C]C(O)[N+](=O)[O-]                       101.0
C-N   [NH2] (amino radical) + O=[C]COC(=O)C(O)[N+](=O)[O-]     102.1
O-H   NC(=O)COC(=O)C([O])[N+](=O)[O-] + [H] (hydrogen atom)    112.8
N-H   [NH]C(=O)COC(=O)C(O)[N+](=O)[O-] + [H] (hydrogen atom)   114.9

### NC(=O)COC(=O)C(O)c1ccccc1

bond  radicals formed                                      enthalpy of homolysis (kcal/mol)
C-H   NC(=O)COC(=O)[C](O)c1ccccc1 + [H] (hydrogen atom)    78.3
C-C   NC(=O)CO[C]=O + O[CH]c1ccccc1                        80.4
C-O   NC(=O)COC(=O)[CH]c1ccccc1 + [OH] (hydroxyl radical)  81.6
C-C   N[C]=O + [CH2]OC(=O)C(O)c1ccccc1                     88.2
C-C   NC(=O)COC(=O)[CH]O + [c]1ccccc1 (phenyl radical)     89.5
C-H   NC(=O)[CH]OC(=O)C(O)c1ccccc1 + [H] (hydrogen atom)   95.2
C-O   NC(=O)C[O] + O=[C]C(O)c1ccccc1                       101.6
C-N   [NH2] (amino radical) + O=[C]COC(=O)C(O)c1ccccc1     102.3
O-H   NC(=O)COC(=O)C([O])c1ccccc1 + [H] (hydrogen atom)    111.4
C-H   NC(=O)COC(=O)C(O)c1c[c]ccc1 + [H] (hydrogen atom)    112.9
C-H   NC(=O)COC(=O)C(O)c1cc[c]cc1 + [H] (hydrogen atom)    113.2
C-H   NC(=O)COC(=O)C(O)c1[c]cccc1 + [H] (hydrogen atom)    113.2
N-H   [NH]C(=O)COC(=O)C(O)c1ccccc1 + [H] (hydrogen atom)   115.3

### NCC(O)C(=O)OCBr

bond  radicals formed                             enthalpy of homolysis (kcal/mol)
C-Br  [CH2]OC(=O)C(O)CN + [Br] (bromine atom)     66.9
C-C   [CH2]N + O=C([CH]O)OCBr                     68.7
C-H   NC[C](O)C(=O)OCBr + [H] (hydrogen atom)     82.7
C-O   NCC(O)C([O])=O + [CH2]Br                    85.7
C-N   [NH2] (amino radical) + [CH2]C(O)C(=O)OCBr  87.5
C-C   NC[CH]O + O=[C]OCBr                         88.2
C-O   NC[CH]C(=O)OCBr + [OH] (hydroxyl radical)   90.2
C-H   N[CH]C(O)C(=O)OCBr + [H] (hydrogen atom)    92.0
C-O   NCC(O)[C]=O + [O]CBr                        96.3
C-H   NCC(O)C(=O)O[CH]Br + [H] (hydrogen atom)    98.4
N-H   [NH]CC(O)C(=O)OCBr + [H] (hydrogen atom)    100.6
O-H   NCC([O])C(=O)OCBr + [H] (hydrogen atom)     108.0

### NCC(O)C(=O)OCC(N)=O

bond  radicals formed                                 enthalpy of homolysis (kcal/mol)
C-C   [CH2]N + NC(=O)COC(=O)[CH]O                     74.7
C-H   NC[C](O)C(=O)OCC(N)=O + [H] (hydrogen atom)     87.0
C-O   NCC(O)C([O])=O + [CH2]C(N)=O                    89.6
C-C   [CH2]OC(=O)C(O)CN + N[C]=O                      90.5
C-N   [NH2] (amino radical) + [CH2]C(O)C(=O)OCC(N)=O  93.0
C-C   NC[CH]O + NC(=O)CO[C]=O                         93.4
C-H   N[CH]C(O)C(=O)OCC(N)=O + [H] (hydrogen atom)    94.9
C-O   NC[CH]C(=O)OCC(N)=O + [OH] (hydroxyl radical)   95.3
C-H   NCC(O)C(=O)O[CH]C(N)=O + [H] (hydrogen atom)    98.4
N-H   [NH]CC(O)C(=O)OCC(N)=O + [H] (hydrogen atom)    103.1
C-O   NCC(O)[C]=O + NC(=O)C[O]                        103.6
C-N   NCC(O)C(=O)OC[C]=O + [NH2] (amino radical)      105.0
O-H   NCC([O])C(=O)OCC(N)=O + [H] (hydrogen atom)     112.8
N-H   [NH]C(=O)COC(=O)C(O)CN + [H] (hydrogen atom)    117.5